**Geometry (calculated, isolated molecules, Å, at the energy minimum)**

**FC[C@H]1CC[C@@H](C2CC2)CC1, C10H17F**

28
C10H17F
H -0.1099 -1.5674 0.7947
C 2.1957 1.8539 1.6402
C -0.5285 0.3871 -1.8935
C 1.3848 1.2214 2.7412
C 0.6884 0.4285 -0.9716
F -1.8780 -3.0809 -1.6790
C 0.2806 0.5215 0.4970
H 1.3212 1.2797 -1.2298
H 1.3031 -0.4664 -1.1101
H -2.5255 -1.5072 0.2022
H -0.9772 -0.5243 1.8989
H -0.6949 -2.1130 -2.9808
H -1.0596 1.3389 -1.8107
C -0.9377 -2.0833 -1.9180
C -1.5079 -0.7341 -1.5354
H -0.0483 -2.3402 -1.3440
H 1.7868 2.7338 1.1641
C -0.6617 -0.6241 0.8587
C -1.8838 -0.6644 -0.0542
H 0.4413 1.6844 2.9930
C 1.4838 0.5546 1.4007
H -2.4153 -0.6057 -2.1310
H -0.2658 1.4645 0.6349
H -2.4713 0.2439 0.1061
H 2.1089 -0.3298 1.3538
H -0.2139 0.2953 -2.9357
H 1.9143 0.7867 3.5749
H 3.2706 1.8465 1.7336

Rotational constants (GHz): 2.465, 0.554, 0.513

**FC[C@H]1CC[C@H](C2CC2)CC1, C10H17F**

28
C10H17F
C 0.8727 0.1578 -0.9593
H -1.7408 0.8104 -0.2859
H -0.0741 0.2916 2.2210
C 1.2807 2.6420 1.9468
H -1.2511 1.5811 2.0237
H -1.5194 -3.1491 -0.1030
H 0.5761 -3.1234 -1.4725
H 0.2207 -1.4336 0.3134
C 1.5654 0.9866 0.1168
H 2.3367 1.6179 -0.3301
H -0.4130 -3.0294 -2.9978
C -1.5960 -2.8047 -1.1245
C -0.9321 -1.5018 -1.4608
H 2.0625 3.2646 1.5101
F 0.3953 3.4897 2.6041
H 1.5973 -0.4674 -1.4843
C -0.5318 0.9637 1.4860
C 0.5626 1.8417 0.8880
C -0.2378 -0.7162 -0.3804
H 0.4342 0.8292 -1.7052
H -2.5212 -3.0554 -1.6200
H -1.9922 -0.5014 0.8524
C -1.2267 0.1382 0.4097
H 0.1019 2.5504 0.1908
H 2.0713 0.3144 0.8186
C -0.3348 -2.7891 -1.9487
H 1.7225 1.9864 2.7000
H -1.4291 -0.8947 -2.2088

Rotational constants (GHz): 3.113, 0.488, 0.442

**C=C(C)[C@@H](O)[C@H](O)Cc1cccs1, C10H14O2S**

27
C10H14O2S
H -1.5183 1.5456 1.2776
C -0.2422 -0.8245 -2.9273
C 1.9482 0.3219 -2.6562
H -0.8552 -2.7696 4.0287
O -1.1119 1.8369 -2.2144
C 0.6798 0.2160 0.6760
C -0.4718 0.7484 -0.1719
C -0.5663 -1.8182 3.6103
C -0.6028 -0.6476 4.3100
H -1.0580 -0.3885 -3.5014
H 2.5601 1.1286 -2.2759
O -1.1206 1.8489 0.4571
H 0.7285 2.0905 -1.3031
H -1.6171 2.3363 -1.5650
C -0.0015 1.3003 -1.5152
H 1.3993 1.0228 0.8292
C -0.0988 -1.6398 2.2785
H 0.3222 -1.5011 -3.5650
H -0.6939 -1.4087 -2.1233
S -0.0662 0.6692 3.3540
C 0.6433 0.2576 -2.3867
H -1.1973 -0.0523 -0.3477
H 2.4322 -0.4263 -3.2688
H 0.0108 -2.4411 1.5625
C 0.2153 -0.3409 1.9847
H -0.9046 -0.4895 5.3311
H 1.1867 -0.5750 0.1225

Rotational constants (GHz): 1.453, 0.360, 0.327

**NC(=O)[C@H]1C=C[C@H](c2ccncc2)C=C1, C12H12N2O**

27
C12H12N2O
N -2.0092 -1.9484 2.8884
H 1.1458 -1.5648 2.2911
H 0.1742 2.5719 -4.4740
C -0.6268 -1.0738 -0.3536
N 1.8859 1.8275 -3.6175
H -1.6493 0.7709 -0.6027
H -0.9079 -1.5746 -1.2725
C -0.2841 1.6110 -2.6063
H -1.3448 1.8155 -2.6694
H -2.6509 -2.1137 3.6417
C -0.2642 -1.7972 0.7067
C 2.3858 1.1678 -2.5669
H 3.4557 1.0047 -2.5766
C 0.1512 -1.2038 2.0174
C 0.1697 0.2983 1.9849
H -2.3566 -1.8256 1.9560
H -0.1581 2.1005 0.9779
H -0.2647 -2.8784 0.6366
C -0.6315 0.4289 -0.3854
H 0.4817 0.7894 2.8975
C -0.1934 1.0194 0.9251
H 2.0840 0.1789 -0.6846
O -0.2961 -1.6437 4.3339
C 1.6186 0.7039 -1.5080
C 0.5691 2.0368 -3.6198
C -0.7283 -1.6285 3.1990
C 0.2441 0.9272 -1.5189

Rotational constants (GHz): 2.026, 0.280, 0.272